# Heats of reaction (computed, isolated molecules, 298.15 K, machine-learned potential, ±0.03 eV)

reaction: type | heat of reaction (eV) | Gibbs energy of reaction (eV) | log10 K
Cc1nc(CCO)nnc1C(C)(C)C + ClCl (chlorine) = Cc1nc(CCO)nnc1C(C)(C)CCl + Cl (hydrogen chloride): chlorination of a saturated carbon | -1.245 | -1.195 | 20.2
Cc1nc(CCO)nnc1C(C)(C)C = C=Cc1nnc(C(C)(C)C)c(C)n1 + O (water): loss of water | 0.375 | -0.117 | 2.0
Cc1nc(CCO)nnc1C(C)(C)C + C (methane) = CCc1nnc(C(C)(C)C)c(C)n1 + CO (methanol): exchange of groups with methane | 0.321 | 0.206 | -3.5
Cc1nc(CCO)nnc1C(C)(C)C + ClCl (chlorine) = CC(C)(C)c1nnc(CCO)nc1CCl + Cl (hydrogen chloride): chlorination of a saturated carbon | -1.063 | -1.029 | 17.4
c1cc2c(nn1)CCO2 + O[N+](=O)[O-] (nitric acid) = O=[N+]([O-])c1cnnc2c1OCC2 + O (water): nitration of the aromatic ring with nitric acid | -1.010 | -0.960 | 16.2
c1cc2c(nn1)CCO2 + ClCl (chlorine) = ClC1Cc2nnccc2O1 + Cl (hydrogen chloride): chlorination of a saturated carbon | -1.339 | -1.306 | 22.1
c1cc2c(nn1)CCO2 + ClCl (chlorine) = ClC1COc2ccnnc21 + Cl (hydrogen chloride): chlorination of a saturated carbon | -1.175 | -1.145 | 19.4
c1cc2c(nn1)CCO2 + ClCl (chlorine) = Clc1cnnc2c1OCC2 + Cl (hydrogen chloride): chlorination of the aromatic ring | -1.172 | -1.154 | 19.5
O=C(CBr)CCO + N (ammonia) = NCC(=O)CCO + Br (hydrogen bromide): exchange of bromine for amino | 0.078 | 0.084 | -1.4
O=C(CBr)CCO + O (water) = OCCC(O)(O)CBr: hydration of the carbonyl group | -0.353 | 0.175 | -3.0
O=C(CBr)CCO + C#N (hydrogen cyanide) = N#CC(O)(CBr)CCO: addition of hydrogen cyanide to the carbonyl group | -0.416 | 0.099 | -1.7
O=C(CBr)CCO + C (methane) = CCBr (bromoethane) + O=CCCO: exchange of groups with methane | 0.278 | 0.197 | -3.3